Bond strengths of C#CN1CCC(C)C1, calculated (gas phase, 298.15 K, ±0.5 kcal/mol)

bond	radicals formed	bond dissociation enthalpy (kcal/mol)
C-N	[C]#C + CC1CC[N]C1	112.2
C-H	[C]#CN1CCC(C)C1 + [H] (hydrogen atom)	111.3
C-H	C#CN1CCC([CH2])C1 + [H] (hydrogen atom)	101.6
C-H	C#CN1C[CH]C(C)C1 + [H] (hydrogen atom)	98.3
C-H	C#CN1CC[C](C)C1 + [H] (hydrogen atom)	95.8
C-H	C#CN1[CH]CC(C)C1 + [H] (hydrogen atom)	91.4
C-H	C#CN1[CH]C(C)CC1 + [H] (hydrogen atom)	91.3
C-C	C#CN1C[CH]CC1 + [CH3] (methyl radical)	87.7